Conformers, computed (isolated molecules, atoms numbered as in the SMILES, hydrogens last, from a machine-learned potential, ±0.4 kJ/mol):

Cc1nnnc(SC(=O)O)c1C(F)F:

| conformer | shape | ΔE (kJ/mol) |
| --- | --- | --- |
| 1 | N5-C6-S7-C8 1°; C6-S7-C8-O9 180°; S7-C8-O10-H18 0°; C6-C11-C12-F13 128°; hydrogen bond O10-H···N5 1.64 Å | 0.0 |
| 2 | N5-C6-S7-C8 121°; C6-S7-C8-O9 7°; S7-C8-O10-H18 -180°; C6-C11-C12-F13 -112° | 17.2 |
| 3 | N5-C6-S7-C8 71°; C6-S7-C8-O9 -173°; S7-C8-O10-H18 -179°; C6-C11-C12-F13 -111° | 26.9 |
| 4 | N5-C6-S7-C8 -93°; C6-S7-C8-O9 -1°; S7-C8-O10-H18 180°; C6-C11-C12-F13 59° | 30.5 |

Cc1nnncc1CN:

| conformer | shape | ΔE (kJ/mol) |
| --- | --- | --- |
| 1 | C6-C7-C8-N9 111°; C7-C8-N9-H16 -67° | 0.0 |
| 2 | C6-C7-C8-N9 -9°; C7-C8-N9-H16 -73° | 0.0 |
| 3 | C6-C7-C8-N9 97°; C7-C8-N9-H16 -57° | 3.5 |

Cc1nnncc1N(CN(C)C)c1ncns1:

| conformer | shape | ΔE (kJ/mol) |
| --- | --- | --- |
| 1 | C6-C7-N8-C9 34°; C7-N8-C9-N10 148°; N8-C9-N10-C11 -72°; C7-N8-C13-N14 1° | 0.0 |
| 2 | C6-C7-N8-C9 -129°; C7-N8-C9-N10 127°; N8-C9-N10-C11 -69°; C7-N8-C13-N14 15° | 6.6 |
| 3 | C6-C7-N8-C9 54°; C7-N8-C9-N10 90°; N8-C9-N10-C11 66°; C7-N8-C13-N14 -179° | 6.6 |
| 4 | C6-C7-N8-C9 38°; C7-N8-C9-N10 46°; N8-C9-N10-C11 69°; C7-N8-C13-N14 -6° | 10.6 |

Cc1nnncc1NS(=O)(=O)[C@@]1(C)CCCC[C@@H]1F:

| conformer | shape | ΔE (kJ/mol) |
| --- | --- | --- |
| 1 | C6-C7-N8-S9 -34°; C7-N8-S9-O10 36°; N8-S9-C12-C13 53°; S9 on C12 equatorial; C13 on C12 axial; F19 on C18 equatorial | 0.0 |
| 2 | C6-C7-N8-S9 38°; C7-N8-S9-O10 -164°; N8-S9-C12-C13 60°; S9 on C12 equatorial; C13 on C12 axial; F19 on C18 equatorial | 8.3 |
| 3 | C6-C7-N8-S9 26°; C7-N8-S9-O10 14°; N8-S9-C12-C13 176°; S9 on C12 equatorial; C13 on C12 axial; F19 on C18 equatorial | 15.6 |
| 4 | C6-C7-N8-S9 -10°; C7-N8-S9-O10 -151°; N8-S9-C12-C13 -70°; S9 on C12 equatorial; C13 on C12 axial; F19 on C18 equatorial | 17.8 |

Cc1nnncc1NS(=O)(=O)[C@@]1(C)CCCC[C@H]1F:

| conformer | shape | ΔE (kJ/mol) |
| --- | --- | --- |
| 1 | C6-C7-N8-S9 -35°; C7-N8-S9-O10 34°; N8-S9-C12-C13 52°; S9 on C12 axial; C13 on C12 equatorial; F19 on C18 equatorial | 0.0 |
| 2 | C6-C7-N8-S9 -34°; C7-N8-S9-O10 175°; N8-S9-C12-C13 89°; S9 on C12 equatorial; C13 on C12 axial; F19 on C18 axial | 7.5 |
| 3 | C6-C7-N8-S9 37°; C7-N8-S9-O10 -163°; N8-S9-C12-C13 -176° | 18.0 |

Cc1nnncc1OC(=O)[C@@H]1CC[C@@H](C)[C@H]1C(F)(F)F:

| conformer | shape | ΔE (kJ/mol) |
| --- | --- | --- |
| 1 | C6-C7-O8-C9 -115°; C7-O8-C9-O10 2°; O8-C9-C11-C12 -79°; C14-C16-C17-F18 55° | 0.0 |
| 2 | C6-C7-O8-C9 -55°; C7-O8-C9-O10 1°; O8-C9-C11-C12 -124°; C14-C16-C17-F18 69° | 3.1 |
| 3 | C6-C7-O8-C9 51°; C7-O8-C9-O10 5°; O8-C9-C11-C12 -116°; C14-C16-C17-F18 68° | 4.4 |
| 4 | C6-C7-O8-C9 57°; C7-O8-C9-O10 0°; O8-C9-C11-C12 74°; C14-C16-C17-F18 -53° | 6.8 |
| 5 | C6-C7-O8-C9 -52°; C7-O8-C9-O10 -2°; O8-C9-C11-C12 72°; C14-C16-C17-F18 55° | 8.3 |